Computed positions (Å), relaxed molecules. Atoms in no particular order

atom	x (Å)	y (Å)	z (Å)
C1	1.16	2.06	-0.55
H2	-2.06	-1.57	-1.79
C3	-0.06	-0.02	-1.18
H4	1.83	-0.95	1.73
H5	-1.03	0.49	-1.16
C6	0.80	-0.66	1.91
O7	0.80	2.58	-1.58
C8	-1.07	-2.03	-1.78
N9	0.52	0.59	1.23
H10	-1.60	0.29	1.13
H11	0.35	0.10	-2.18
H12	-0.66	-1.97	-2.79
H13	-0.99	1.18	2.54
H14	-1.15	-3.07	-1.48
O15	-0.22	-1.38	-0.86
C16	-0.85	1.02	1.47
H17	-1.04	1.97	0.96
H18	1.85	0.10	-0.25
H19	1.71	2.62	0.23
C20	0.89	0.61	-0.17
H21	0.68	-0.50	2.99
H22	0.14	-1.48	1.60

Bonds of each atom but hydrogen, with their lengths:
C1: O7 1.21, H19 1.11, C20 1.52
C3: H5 1.10, H11 1.09, O15 1.41, C20 1.52
C6: H4 1.09, N9 1.45, H21 1.10, H22 1.10
O7: C1 1.21
C8: H2 1.09, H12 1.09, H14 1.09, O15 1.41
N9: C6 1.45, C16 1.46, C20 1.45
O15: C3 1.41, C8 1.41
C16: N9 1.46, H10 1.10, H13 1.09, H17 1.09
C20: C1 1.52, C3 1.52, N9 1.45, H18 1.09

Double bond: C1=O7

SMILES: COC[C@@H](C=O)N(C)C

Atoms in the order of the SMILES: C8, O15, C3, C20, C1, O7, N9, C16, C6


atom	x (Å)	y (Å)	z (Å)
H1	-3.14	1.69	-0.29
O2	0.48	-2.03	2.56
H3	-2.83	-0.68	0.19
C4	-2.17	1.31	-0.01
H5	1.77	-1.12	0.81
C6	1.62	-0.15	0.34
H7	2.81	-0.63	-1.44
C8	-1.06	-0.01	3.26
H9	-2.01	0.47	3.02
H10	0.60	-0.52	-4.05
C11	-1.99	0.01	0.24
H12	-0.43	-1.41	-0.06
H13	0.04	0.64	-1.78
H14	-1.34	2.00	0.04
S15	-0.87	-1.48	2.25
C16	1.86	-0.21	-1.13
F17	1.13	1.39	-4.06
C18	1.27	0.15	-3.51
C19	-0.68	-0.59	0.62
H20	-0.22	0.65	3.07
F21	2.54	-0.26	-3.77
H22	2.34	0.54	0.80
H23	-1.06	-0.36	4.29
O24	0.33	0.36	0.67
C25	1.00	0.22	-2.05

Bonds of each atom but hydrogen, with their lengths:
O2: S15 1.49
C4: H1 1.08, C11 1.34, H14 1.08
C6: H5 1.09, C16 1.49, H22 1.10, O24 1.43
C8: H9 1.09, S15 1.79, H20 1.09, H23 1.09
C11: H3 1.09, C4 1.34, C19 1.49
S15: O2 1.49, C8 1.79, C19 1.87
C16: C6 1.49, H7 1.08, C25 1.33
F17: C18 1.36
C18: H10 1.09, F17 1.36, F21 1.36, C25 1.49
C19: C11 1.49, H12 1.09, S15 1.87, O24 1.39
F21: C18 1.36
O24: C6 1.43, C19 1.39
C25: H13 1.08, C16 1.33, C18 1.49

Double bonds: O2=S15, C4=C11, C16=C25

SMILES: C=C[C@@H](OC/C=C/C(F)F)[S@](C)=O

Atoms in the order of the SMILES: C4, C11, C19, O24, C6, C16, C25, C18, F17, F21, S15, C8, O2